Geometry, computed (isolated molecules, Å, at the energy minimum):

16
C5H8O2S
C -0.4105 -1.1102 0.0355
O -1.0319 2.0259 1.8904
C -0.9329 0.2985 0.2882
H -0.5815 2.3839 2.6654
H -0.3393 -1.6640 0.9701
C -0.3620 0.9114 1.5416
H 1.3136 -1.9176 -1.0234
H 1.6633 -0.5694 0.0662
C 0.9426 -0.9642 -0.6480
H -2.0183 0.3460 0.3402
O 0.5727 0.4870 2.1700
H 1.6641 0.5082 -2.0929
C 0.7391 0.0275 -1.7847
S -0.3894 1.3090 -1.1435
H -1.1086 -1.6253 -0.6254
H 0.2789 -0.4466 -2.6497
SMILES: O=C(O)[C@@H]1CCCS1

23
C8H9FN2O3
O -3.0272 0.8328 1.3558
H -0.6941 1.5041 0.4322
H -3.9895 0.8577 1.2848
C 0.8876 -0.5774 1.3095
O 3.0466 -0.7418 1.0556
C -0.5820 -0.4823 1.1495
H -0.7399 -0.7964 -1.5734
H 2.9415 -0.1282 -1.3639
C 0.9165 0.5984 -1.5862
H -1.1701 0.8362 -1.9943
N 1.4653 -0.7679 2.5471
C -1.0417 0.5216 0.0970
C -0.5470 0.2485 -1.3227
C 1.9001 -0.5686 0.4033
H -1.0163 -0.2365 2.1158
C 1.9329 -0.4184 -1.0733
C -2.5590 0.5860 0.1154
H 1.1447 1.5805 -1.1648
F -1.0912 -1.7346 0.7882
H 1.0568 0.6826 -2.6640
H 1.7363 -1.3940 -1.5239
N 2.7077 -0.8642 2.4496
O -3.2779 0.4619 -0.8375
SMILES: O=C(O)[C@@H]1CCCc2onnc2[C@@H]1F

23
C8H9FN2O3
H 2.0756 -1.6209 -1.4494
C -1.0051 0.1344 1.0094
H -1.1667 -1.9101 0.4239
C -0.1202 1.0614 1.8142
H 1.6518 -0.8087 0.8665
H 0.1611 2.8706 2.1828
H 0.3902 -2.0862 -1.6105
O -0.4305 2.3575 1.6174
N -0.0761 1.9726 -2.0930
H -1.8394 1.7057 -0.2176
F -2.3466 -0.1113 -0.9018
C 0.9522 -1.4951 0.3906
H 1.2734 -2.5015 0.6609
C -0.4500 -1.2930 0.9683
H -0.4381 -1.6528 1.9964
N 0.9141 1.8310 -2.8433
C 1.0648 -1.3750 -1.1280
H -1.9463 0.0966 1.5676
C 0.7375 -0.0132 -1.6204
C -1.3774 0.7307 -0.3457
O 1.4852 0.5344 -2.5737
C -0.2473 0.8637 -1.2937
O 0.7376 0.7092 2.5791
SMILES: O=C(O)[C@@H]1CCCc2onnc2[C@H]1F

34
C9H13N7O5
N 2.7510 2.8279 1.8344
H -0.2480 -3.0418 1.5332
N 2.8189 1.6135 2.4549
H -1.3378 -2.4512 -2.4675
H 3.0056 -0.9463 2.7742
N -0.3936 -1.9754 -0.6791
H -1.6604 0.2454 1.5348
H 0.4050 -1.5280 -1.1129
C -1.7828 -0.3940 0.6623
C -0.6514 -1.4178 0.6348
H -1.5325 -0.1020 -2.7163
N 2.6325 2.6846 0.5696
C -1.7594 0.4168 -0.6371
H -0.7689 0.8685 -0.7186
H 2.2635 2.6850 -1.4176
C -1.5686 -1.9252 -1.5438
C 2.7327 -0.7619 1.7382
O 2.5122 -0.3011 -1.2524
C 2.7386 0.7072 1.5119
H 3.4523 -1.2633 1.0923
C 2.4617 0.8625 -0.9994
H -2.7286 -0.9266 0.7592
O 2.2481 1.8276 -1.8748
N 0.6039 -0.6873 0.9642
C -2.7453 1.5521 -0.5375
H -2.3555 -2.4910 -1.0456
O -3.8506 1.5795 -1.0104
O -2.2468 2.5677 0.2001
H -3.1100 -0.4871 -2.0475
O -0.9701 -2.4042 1.5554
N 1.4400 -1.4235 1.4936
C -2.0412 -0.4942 -1.8352
H -2.9452 3.2319 0.2572
N 2.6303 1.3518 0.3255
SMILES: O=C(O)[C@@H]1CCN[C@@](O)(/N=N/Cc2nnnn2C(=O)O)C1

42
C14H24N2O2
H -1.0383 -1.7241 -1.5706
H -1.8579 3.0862 1.5295
H -0.3611 -0.5750 2.5141
H 2.0417 -3.2534 -2.6033
C -1.9976 0.7636 -1.6370
H 2.1913 -3.5091 -0.1202
H -0.6956 4.2669 0.9844
C -0.9181 -0.0142 0.5086
H 1.3115 1.0683 1.6941
H -2.7707 -0.0087 -1.5850
H 0.2606 2.2880 -0.4913
C 1.2855 -2.8212 -1.9488
C -1.5915 1.1629 -0.2198
H 0.5407 -1.6591 -3.4476
C -0.8165 0.2196 -2.4209
H -0.1757 3.0379 3.1577
H -2.5150 1.3764 0.3301
N 0.8542 -1.5452 -2.4922
C -0.7807 2.4672 -0.2106
O 2.5069 -0.7381 1.7108
H 1.0605 0.1304 -0.4104
H 2.7479 -1.9284 -0.6833
C -0.2293 -0.9796 -1.7030
H -1.1304 -0.0786 -3.4248
C 0.8670 -1.8671 0.3562
H -0.0395 0.9783 -2.5395
H -2.4391 1.6210 -2.1483
O 1.4065 -2.4741 2.5918
C -0.8464 3.1949 1.1298
C 1.6609 -1.5901 1.6049
N 0.4761 1.2985 2.2060
H -1.6730 -0.8117 0.5673
H -1.4974 0.7356 2.4335
C 0.2614 -0.6087 -0.2945
C -0.5874 0.3454 1.9692
C 1.8727 -2.5706 -0.5773
H 0.4552 -3.5409 -1.8696
H 0.0615 -2.5633 0.6040
H -1.1985 3.1182 -0.9825
H 1.1216 3.2281 2.0018
C 0.1728 2.7175 2.1708
H 2.0031 -2.2440 3.3160
SMILES: O=C(O)[C@@H]1CCN[C@@H]2CC[C@@H]3CCCNC[C@@H]3[C@H]21

42
C14H24N2O2
H -0.6495 0.3525 1.8468
C -1.5734 2.1280 -2.5738
H 0.7948 -3.8487 2.1198
H -1.7446 -1.1290 -1.4147
H 1.1287 -2.8873 3.5428
H 2.4850 1.7550 0.6073
H -2.2085 2.7067 -3.2444
C -0.3627 -0.1636 0.9172
C 1.1438 0.0775 0.7592
H -0.3930 -2.2636 0.3304
C 0.0986 -0.5567 -2.1921
H 1.1364 2.0034 1.7035
C -1.1857 0.5258 -0.1841
N -1.6095 2.7613 -1.2598
C -0.8521 2.0279 -0.2459
H 1.9840 -2.4017 0.6764
C -1.2251 -0.1822 -1.5652
N -0.4352 -2.1923 2.4055
H 0.7987 3.3712 -0.3229
C -2.0344 0.6743 -2.5514
O 0.3923 -1.8648 -2.0000
C 0.6421 2.2933 -0.3746
H -0.5208 -1.4849 3.1212
C 1.4139 1.5817 0.7303
H -2.2330 0.4703 0.1399
C 2.0158 -2.1241 1.7332
H 1.6561 -0.2869 2.8284
H 1.4746 -0.3369 -0.1984
H -3.0814 0.6409 -2.2380
H -2.5745 2.8271 -0.9580
H -0.5580 2.1854 -2.9606
O 0.8211 0.1546 -2.8430
H 1.0051 1.9595 -1.3463
H 3.0141 -0.2214 1.7281
C 1.9949 -0.6000 1.8346
H 1.2307 -2.0168 -2.4561
H -1.9818 0.2429 -3.5529
C 0.8764 -2.8214 2.4834
H 2.9587 -2.5162 2.1203
H -1.8856 -1.6585 1.0179
C -0.7956 -1.6228 1.1156
H -1.1615 2.4408 0.7203
SMILES: O=C(O)[C@@H]1CCN[C@@H]2CC[C@H]3CCCNC[C@@H]3[C@@H]21